Reaction enthalpies from bond strengths, computed (gas phase, 298.15 K, bond dissociation enthalpies in kcal/mol, ±0.5 kcal/mol)

N#CCC(CN)C(=O)O + ClCl -> NCC(Cl)C(=O)O + N#CCCl; broken C-C in N#CCC(CN)C(=O)O 77.0, Cl-Cl in ClCl 57.8; formed C-Cl in NCC(Cl)C(=O)O 77.1, C-Cl in N#CCCl 71.1; ΔH 134.8 - 148.2 = -13.4 kcal/mol